Bond lengths and angles of CC(=O)OC/C(O)=C\C(C)(C)C (calculated, gas phase, atoms numbered as in the SMILES, hydrogens last)

bond: length (Å)
- C1-C2: 1.497
- C2=O3: 1.211
- C2-O4: 1.336
- O4-C5: 1.451
- C5-C6: 1.497
- C6-O7: 1.368
- C6=C8: 1.338
- C8-C9: 1.518
- C9-C10: 1.533
- C9-C11: 1.531
- C9-C12: 1.532

angle: value (degrees)
- C1-C2-O3: 124.8
- C1-C2-O4: 111.5
- O3-C2-O4: 123.7
- C2-O4-C5: 116.5
- O4-C5-C6: 113.4
- C5-C6-O7: 115.4
- C5-C6-C8: 125.8
- O7-C6-C8: 118.7
- C6-C8-C9: 129.6
- C8-C9-C10: 111.4
- C8-C9-C11: 107.0
- C8-C9-C12: 112.6
- C10-C9-C11: 107.9
- C10-C9-C12: 110.1